Reaction thermochemistry, computed (gas phase, 298.15 K, ±4 kJ/mol)

| reaction | type | ΔH (kJ/mol) | Gibbs energy of reaction (kJ/mol) |
| --- | --- | --- | --- |
| NCc1nnns1 + chlorine (ClCl) = NC(Cl)c1nnns1 + hydrogen chloride (Cl) | chlorination of a saturated carbon | -125.7 | -122.6 |
| NCc1nnns1 + methane (C) = methylamine (CN) + Cc1nnns1 | exchange of groups with methane | 18.4 | 8.3 |
| C=CC(=O)Cc1ccc(C(F)(F)F)cc1 + hydroxylamine (NO) = C=CC(Cc1ccc(C(F)(F)F)cc1)=NO + water (O) | oxime formation | -55.6 | -47.4 |
| C=CC(=O)Cc1ccc(C(F)(F)F)cc1 + methane (C) = ethylene (C=C) + CC(=O)Cc1ccc(C(F)(F)F)cc1 | exchange of groups with methane | 20.0 | 13.0 |
| C=CC(=O)Cc1ccc(C(F)(F)F)cc1 + methylamine (CN) = C=CC(Cc1ccc(C(F)(F)F)cc1)=NC + water (O) | imine formation with methylamine | -8.2 | -2.4 |
| C=CC(=O)Cc1ccc(C(F)(F)F)cc1 + water (O) = C=CC(O)(O)Cc1ccc(C(F)(F)F)cc1 | hydration of the carbonyl group | -23.0 | 26.2 |
| C=CC(=O)Cc1ccc(C(F)(F)F)cc1 + hydrogen chloride (Cl) = O=C(CCCl)Cc1ccc(C(F)(F)F)cc1 | addition of hydrogen chloride to the C=C bond | -59.9 | -16.3 |
| C=CC(=O)Cc1ccc(C(F)(F)F)cc1 + nitric acid (O[N+](=O)[O-]) = C=CC(=O)Cc1ccc(C(F)(F)F)c([N+](=O)[O-])c1 + water (O) | nitration of the aromatic ring with nitric acid | -92.5 | -84.9 |
| C=CC(=O)Cc1ccc(C(F)(F)F)cc1 + hydrogen ([H][H]) = C=CC(O)Cc1ccc(C(F)(F)F)cc1 | hydrogenation of the C=O bond | -59.7 | -24.2 |
| C=CC(=O)Cc1ccc(C(F)(F)F)cc1 + chlorine (ClCl) = C=CC(=O)C(Cl)c1ccc(C(F)(F)F)cc1 + hydrogen chloride (Cl) | chlorination of a saturated carbon | -110.8 | -108.7 |